# Spiral of single atoms of C, Cl and Mg, C7Cl6Mg15, calculated

Start (Å):
Mg -0.57 1.40 0.01
Mg -2.23 -0.10 -0.11
Mg -1.78 -2.14 0.10
Cl 2.46 -2.95 -0.07
C 4.04 -1.21 -0.06
C 4.50 0.84 0.04
Mg 3.79 3.20 -0.00
Mg 2.21 4.81 0.03
C 0.07 5.53 0.06
Mg -2.24 5.44 -0.04
Mg -4.23 4.31 0.04
C -5.82 2.64 -0.08
Cl -6.52 0.39 -0.03
Mg -6.73 -1.80 -0.02
Cl -6.04 -3.91 0.02
Cl -4.46 -5.82 0.02
Mg -2.55 -7.10 -0.03
Mg -0.37 -7.71 -0.16
Mg 1.98 -7.77 0.04
Mg 4.10 -7.11 -0.04
Mg 5.99 -5.71 0.05
C 7.54 -3.98 0.08
Mg 8.64 -1.95 0.06
Cl 8.85 0.27 0.12
Mg 8.74 2.75 -0.01
C 8.08 4.82 -0.01
Cl 6.62 6.68 -0.10
C 5.06 8.52 0.03

Relaxed: C7Cl6Mg15
Energy released: 823 kcal/mol, ±2%

Relaxed positions (Å):
Mg -1.86 3.51 -0.30
Mg -5.38 3.36 -0.16
Mg -4.11 1.29 1.35
Cl 3.10 -1.46 0.49
C 4.66 -1.00 0.25
C 5.84 -0.70 0.08
Mg 5.27 1.37 -0.49
Mg 1.86 3.71 -0.52
C -0.02 4.44 -0.14
Mg -0.55 5.76 1.36
Mg -3.11 4.74 2.10
C -3.60 3.23 0.78
Cl -7.36 2.39 -0.71
Mg -6.66 0.22 0.51
Cl -8.20 -1.33 0.24
Cl -4.75 -8.39 0.10
Mg -2.56 -8.62 0.00
Mg 0.32 -8.73 -0.11
Mg 3.22 -8.34 -0.22
Mg 5.88 -7.12 -0.34
Mg 7.89 -5.04 -0.40
C 8.46 -3.06 -0.33
Mg 7.97 -1.07 -0.13
Cl 9.36 0.83 0.09
Mg 8.07 2.82 -0.11
C 6.54 2.80 -1.41
Cl 5.08 3.85 -1.35
C 3.75 2.86 -0.72

Heated to 2200 K, 1.5 ps at each temperature: C7Cl5Mg12, MgCl and 2 Mg

* * *

# Table of single atoms of C and O, C18O4

Start (Å):
C (-2.89, -1.90, -0.02); C (-1.32, -1.84, 0.07); C (-0.09, -1.89, 0.08); C (1.20, -1.96, -0.04); C (2.66, -1.89, -0.01); C (2.91, -0.77, 0.04); C (2.94, 0.59, 0.04); C (2.89, 1.98, -0.03); C (1.38, 1.94, -0.03); C (0.14, 1.89, -0.03); C (-1.20, 1.96, 0.07); C (-2.65, 2.06, 0.04); C (-2.93, 0.78, 0.03); C (-2.89, -0.51, 0.18); O (-2.84, -1.94, -1.45); O (-2.99, -1.84, -2.96); C (-2.89, 1.93, -1.62); C (-2.92, 1.92, -2.84); O (2.80, -1.87, -1.47); O (2.96, -1.87, -2.90); C (2.97, 1.97, -1.43); C (2.93, 1.99, -2.96)

Relaxed: C18 and 2 O2
Energy released: 2098 kJ/mol, ±2%

Relaxed positions (Å):
C (-2.11, -1.43, 1.40); C (-1.20, -2.22, 1.71); C (0.01, -2.76, 1.77); C (1.20, -2.60, 1.36); C (2.23, -2.10, 0.76); C (2.62, -1.11, -0.01); C (2.72, -0.09, -0.72); C (2.24, 0.99, -1.37); C (1.17, 1.76, -1.62); C (-0.17, 1.96, -1.40); C (-1.35, 1.97, -1.11); C (-2.69, 1.81, -0.66); C (-2.85, 0.67, 0.16); C (-2.64, -0.36, 0.80); O (-0.30, -2.44, -1.59); O (-0.40, -1.24, -1.66); C (-3.70, 2.66, -0.99); C (-4.65, 3.45, -1.31); O (2.58, -1.84, -3.37); O (1.79, -1.38, -4.15); C (2.41, 2.17, -2.26); C (3.24, 2.86, -3.00)

* * *

# Table of single atoms of H, O and Si, Si6H4O11

Start (Å):
Si -2.67 -1.82 0.06
O -1.43 -1.72 -0.06
O -0.15 -1.90 0.03
O 1.11 -1.80 0.10
O 2.53 -1.85 -0.09
Si 2.83 -0.71 -0.08
O 2.81 0.57 -0.11
O 2.68 1.86 0.05
Si 0.13 1.83 0.11
H -1.21 1.80 -0.02
O -2.31 1.86 -0.03
H -2.66 0.63 0.05
O -2.80 -0.60 0.03
H -2.65 -1.92 -1.41
O -2.69 -1.93 -2.87
O -2.77 1.87 -1.47
H -2.74 1.77 -2.75
Si 2.82 -1.90 -1.39
Si 2.81 -1.81 -2.75
O 2.69 1.85 -1.37
Si 2.69 1.89 -2.77

Relaxed: Si5H2O6, SiH2O3 and O2
Energy released: 2142 kcal/mol, ±2%

Relaxed positions (Å):
Si -2.40 -0.71 -1.36
O -0.95 -0.68 -1.84
O -1.41 -3.46 0.48
O -1.42 -2.36 1.01
O 3.10 -2.14 0.08
Si 3.48 -0.53 -0.16
O 2.87 0.46 1.02
O 0.28 1.42 1.10
Si 1.64 1.35 0.39
H -0.58 1.95 0.01
O -1.08 2.26 -0.85
H -2.62 1.33 -0.79
O -3.19 0.54 -0.82
H -3.01 -2.80 -1.79
O -3.37 -1.98 -1.42
O -0.23 1.72 -1.90
H -0.43 0.71 -1.91
Si 1.80 -2.13 -1.00
Si 2.80 -0.43 -2.40
O 2.14 1.04 -2.71
Si 1.59 2.42 -1.90

Heated to 2200 K, 1.5 ps at each temperature: Si6H4O9 and O2 (oxygen)